Reaction enthalpies from bond strengths (computed, gas phase, 298.15 K, bond dissociation enthalpies in kcal/mol, ±0.5 kcal/mol)

C#Cc1ccnc(C(C)(C)C)n1 + O (water) -> CO (methanol) + C#Cc1ccnc(C(C)C)n1: ΔH 16.6 kcal/mol
  broken: C-C in C#Cc1ccnc(C(C)(C)C)n1 75.6, O-H in O (water) 118.6
  formed: C-O in CO (methanol) 91.8, C-H in C#Cc1ccnc(C(C)C)n1 85.8

CN(C)C1CC(=O)N1 + ClCl (chlorine) -> Cl (hydrogen chloride) + CN(CCl)C1CC(=O)N1: ΔH -34.9 kcal/mol
  broken: H-C in CN(C)C1CC(=O)N1 92.5, Cl-Cl in ClCl (chlorine) 57.8
  formed: H-Cl in Cl (hydrogen chloride) 103.0, C-Cl in CN(CCl)C1CC(=O)N1 82.2